Computed conformers (isolated molecules, atoms numbered as in the SMILES, hydrogens last, ±0.1 kcal/mol):

C=CCCC(=O)C[C@H](O)CC

conformer: shape, relative energy (kcal/mol)
- 1: C1-C2-C3-C4 115°; C2-C3-C4-C5 68°; C3-C4-C5-O6 11°; C4-C5-C7-C8 -165°; C5-C7-C8-O9 -64°; hydrogen bond O9-H···O6 2.07 Å, 0.00
- 2: C1-C2-C3-C4 -122°; C2-C3-C4-C5 56°; C3-C4-C5-O6 -124°; C4-C5-C7-C8 -179°; C5-C7-C8-O9 -60°; hydrogen bond O9-H···O6 2.09 Å, 0.13
- 3: C1-C2-C3-C4 116°; C2-C3-C4-C5 177°; C3-C4-C5-O6 1°; C4-C5-C7-C8 -170°; C5-C7-C8-O9 -63°; hydrogen bond O9-H···O6 2.09 Å, 0.20
- 4: C1-C2-C3-C4 -1°; C2-C3-C4-C5 -180°; C3-C4-C5-O6 3°; C4-C5-C7-C8 -169°; C5-C7-C8-O9 -64°; hydrogen bond O9-H···O6 2.08 Å, 0.31
- 5: C1-C2-C3-C4 1°; C2-C3-C4-C5 72°; C3-C4-C5-O6 23°; C4-C5-C7-C8 -174°; C5-C7-C8-O9 -60°; hydrogen bond O9-H···O6 2.08 Å, 0.40

C=CCCC(=O)C[C@H](O)CF

- 1: C1-C2-C3-C4 -118°; C2-C3-C4-C5 54°; C3-C4-C5-O6 -120°; C4-C5-C7-C8 -167°; C5-C7-C8-O9 -64°; hydrogen bond O9-H···O6 2.07 Å, 0.00
- 2: C1-C2-C3-C4 0°; C2-C3-C4-C5 -72°; C3-C4-C5-O6 -28°; C4-C5-C7-C8 -178°; C5-C7-C8-O9 -62°; hydrogen bond O9-H···O6 2.10 Å, 0.06
- 3: C1-C2-C3-C4 -1°; C2-C3-C4-C5 180°; C3-C4-C5-O6 -3°; C4-C5-C7-C8 -174°; C5-C7-C8-O9 -62°; hydrogen bond O9-H···O6 2.09 Å, 0.42
- 4: C1-C2-C3-C4 -114°; C2-C3-C4-C5 -68°; C3-C4-C5-O6 -7°; C4-C5-C7-C8 134°; C5-C7-C8-O9 55°; hydrogen bond O9-H···O6 1.90 Å, 0.66
- 5: C1-C2-C3-C4 -113°; C2-C3-C4-C5 -68°; C3-C4-C5-O6 -13°; C4-C5-C7-C8 170°; C5-C7-C8-O9 -166°, 0.84

C=CCCC(=O)C[C@H](O)Cl

- 1: C1-C2-C3-C4 -114°; C2-C3-C4-C5 -69°; C3-C4-C5-O6 -10°; C4-C5-C7-C8 136°; C5-C7-C8-O9 59°; hydrogen bond O9-H···O6 1.91 Å, 0.00
- 2: C1-C2-C3-C4 115°; C2-C3-C4-C5 177°; C3-C4-C5-O6 -6°; C4-C5-C7-C8 135°; C5-C7-C8-O9 60°; hydrogen bond O9-H···O6 1.91 Å, 0.09
- 3: C1-C2-C3-C4 -118°; C2-C3-C4-C5 -179°; C3-C4-C5-O6 -4°; C4-C5-C7-C8 134°; C5-C7-C8-O9 60°; hydrogen bond O9-H···O6 1.92 Å, 0.18
- 4: C1-C2-C3-C4 116°; C2-C3-C4-C5 71°; C3-C4-C5-O6 3°; C4-C5-C7-C8 134°; C5-C7-C8-O9 61°; hydrogen bond O9-H···O6 1.92 Å, 0.21
- 5: C1-C2-C3-C4 6°; C2-C3-C4-C5 63°; C3-C4-C5-O6 -132°; C4-C5-C7-C8 149°; C5-C7-C8-O9 57°; hydrogen bond O9-H···O6 1.89 Å, 0.93

C=CCCC(=O)C[C@H](O)N(C)C

- 1: C1-C2-C3-C4 -115°; C2-C3-C4-C5 -70°; C3-C4-C5-O6 -3°; C4-C5-C7-C8 -167°; C5-C7-C8-O9 -65°; hydrogen bond O9-H···O6 2.07 Å, 0.00
- 2: C1-C2-C3-C4 -114°; C2-C3-C4-C5 -68°; C3-C4-C5-O6 -9°; C4-C5-C7-C8 121°; C5-C7-C8-O9 65°; hydrogen bond O9-H···O6 1.94 Å, 1.06
- 3: C1-C2-C3-C4 -118°; C2-C3-C4-C5 -177°; C3-C4-C5-O6 101°; C4-C5-C7-C8 -171°; C5-C7-C8-O9 -64°; hydrogen bond O9-H···O6 2.08 Å, 1.12
- 4: C1-C2-C3-C4 -117°; C2-C3-C4-C5 -177°; C3-C4-C5-O6 0°; C4-C5-C7-C8 119°; C5-C7-C8-O9 65°; hydrogen bond O9-H···O6 1.96 Å, 1.13
- 5: C1-C2-C3-C4 111°; C2-C3-C4-C5 -76°; C3-C4-C5-O6 -16°; C4-C5-C7-C8 120°; C5-C7-C8-O9 65°; hydrogen bond O9-H···O6 1.95 Å, 1.59

C=CCCC(=O)C[C@H](O)S

- 1: C1-C2-C3-C4 -118°; C2-C3-C4-C5 -177°; C3-C4-C5-O6 -4°; C4-C5-C7-C8 147°; C5-C7-C8-O9 59°; hydrogen bond O9-H···O6 1.96 Å, 0.00
- 2: C1-C2-C3-C4 -118°; C2-C3-C4-C5 -176°; C3-C4-C5-O6 -1°; C4-C5-C7-C8 -104°; C5-C7-C8-O9 54°, 0.93
- 3: C1-C2-C3-C4 1°; C2-C3-C4-C5 72°; C3-C4-C5-O6 25°; C4-C5-C7-C8 -168°; C5-C7-C8-O9 -61°; hydrogen bond O9-H···O6 2.03 Å, 1.09
- 4: C1-C2-C3-C4 0°; C2-C3-C4-C5 180°; C3-C4-C5-O6 -4°; C4-C5-C7-C8 132°; C5-C7-C8-O9 61°; hydrogen bond O9-H···O6 1.92 Å, 1.19
- 5: C1-C2-C3-C4 -118°; C2-C3-C4-C5 -70°; C3-C4-C5-O6 -13°; C4-C5-C7-C8 -179°; C5-C7-C8-O9 -171°, 1.57

C=CCCC(=O)C[C@H](O)SC

- 1: C1-C2-C3-C4 117°; C2-C3-C4-C5 177°; C3-C4-C5-O6 -4°; C4-C5-C7-C8 129°; C5-C7-C8-O9 61°; hydrogen bond O9-H···O6 1.95 Å, 0.00
- 2: C1-C2-C3-C4 -3°; C2-C3-C4-C5 78°; C3-C4-C5-O6 0°; C4-C5-C7-C8 133°; C5-C7-C8-O9 59°; hydrogen bond O9-H···O6 1.93 Å, 0.65
- 3: C1-C2-C3-C4 -108°; C2-C3-C4-C5 65°; C3-C4-C5-O6 70°; C4-C5-C7-C8 169°; C5-C7-C8-O9 53°; hydrogen bond O9-H···O6 1.97 Å, 0.66
- 4: C1-C2-C3-C4 5°; C2-C3-C4-C5 63°; C3-C4-C5-O6 -139°; C4-C5-C7-C8 175°; C5-C7-C8-O9 -59°; hydrogen bond O9-H···O6 2.11 Å, 1.43
- 5: C1-C2-C3-C4 -119°; C2-C3-C4-C5 -179°; C3-C4-C5-O6 -115°; C4-C5-C7-C8 143°; C5-C7-C8-O9 60°; hydrogen bond O9-H···O6 1.94 Å, 1.44